**Conformers, calculated (isolated molecules, atoms numbered as in the SMILES, hydrogens last, from a machine-learned potential, ±0.1 kcal/mol)**

**CCN(c1nnsc1N)[C@H]1OC[C@H]2C[C@H](N(C)C)[C@@H](B(O)O)[C@@H]2O1**

conformer	shape	relative energy (kcal/mol)
1	C1-C2-N3-C4 -64°; C2-N3-C4-N5 -73°; S7-C8-N9-H30 -38°; C2-N3-C10-O11 177°; C14-C15-N16-C17 174°; N3 on C10 axial; C14 on C13 equatorial; C19 on C23 equatorial; hydrogen bond O22-H···O24 2.19 Å	0.00
2	C1-C2-N3-C4 -95°; C2-N3-C4-N5 69°; S7-C8-N9-H30 129°; C2-N3-C10-O11 174°; C14-C15-N16-C17 70°; N3 on C10 axial; C14 on C13 equatorial; C19 on C23 equatorial; hydrogen bond N9-H···O11 2.06 Å; hydrogen bond O21-H···O24 2.13 Å	1.40
3	C1-C2-N3-C4 68°; C2-N3-C4-N5 -110°; S7-C8-N9-H30 -154°; C2-N3-C10-O11 -60°; C14-C15-N16-C17 -60°; hydrogen bond N9-H···O11 2.04 Å; hydrogen bond O21-H···N16 2.09 Å; hydrogen bond O22-H···O24 2.28 Å	1.66
4	C1-C2-N3-C4 135°; C2-N3-C4-N5 75°; S7-C8-N9-H30 -166°; C2-N3-C10-O11 65°; C14-C15-N16-C17 69°; N3 on C10 axial; C14 on C13 equatorial; C19 on C23 equatorial	5.32
5	C1-C2-N3-C4 65°; C2-N3-C4-N5 36°; S7-C8-N9-H30 -33°; C2-N3-C10-O11 -52°; C14-C15-N16-C17 68°	7.30

**O=C(Cc1ccccc1)c1cccc(S)c1**

conformer	shape	relative energy (kcal/mol)
1	O1-C2-C3-C4 -104°; C2-C3-C4-C5 48°; O1-C2-C10-C11 178°; C13-C14-S15-H27 -179°	0.00
2	O1-C2-C3-C4 -106°; C2-C3-C4-C5 -134°; O1-C2-C10-C11 -6°; C13-C14-S15-H27 164°	0.18
3	O1-C2-C3-C4 106°; C2-C3-C4-C5 -49°; O1-C2-C10-C11 0°; C13-C14-S15-H27 2°	0.25
4	O1-C2-C3-C4 -104°; C2-C3-C4-C5 49°; O1-C2-C10-C11 178°; C13-C14-S15-H27 2°	0.31